## Proton affinities (computed, isolated molecules, 298.15 K, machine-learned potential, ±0.6 kcal/mol)

### CS(=O)CC(=O)ON=CS(C)(=O)=O

ion formed: atom, proton affinity (kcal/mol)
- CS(=[OH+])CC(=O)ON=CS(C)(=O)=O: O, 217.2
- CS(=O)CC(=O)O[NH+]=CS(C)(=O)=O: N, 198.9

### CS(=O)CC(=O)ON=Cc1ccc(N)cc1

- CS(=O)CC(=O)O[NH+]=Cc1ccc(N)cc1: N, 227.3
- CS(=[OH+])CC(=O)ON=Cc1ccc(N)cc1: O, 221.3
- CS(=O)CC(=O)ON=Cc1ccc([NH3+])cc1: N, 218.0
- CS(=O)CC(=[OH+])ON=Cc1ccc(N)cc1: O, 217.4

### CSC=NOC(=O)CCc1ccccc1

- CSC=[NH+]OC(=O)CCc1ccccc1: N, 217.7
- CSC=NOC(=[OH+])CCc1ccccc1: O, 213.5
- CSC=N[OH+]C(=O)CCc1ccccc1: O, 189.8
- C[SH+]C=NOC(=O)CCc1ccccc1: S, 188.5

### CSC=NOC(C)=O

- CSC=[NH+]OC(C)=O: N, 213.9
- CSC=NOC(C)=[OH+]: O, 209.0
- C[SH+]C=NOC(C)=O: S, 185.3
- CSC=N[OH+]C(C)=O: O, 181.8

### C[Si](C)(C)C=NOC(=O)Cc1ccccc1

- C[Si](C)(C)C=[NH+]OC(=O)Cc1ccccc1: N, 218.0
- C[Si](C)(C)C=NOC(=[OH+])Cc1ccccc1: O, 214.8

### Cc1ccc(C=NOC(=O)CCl)cc1

- Cc1ccc(C=[NH+]OC(=O)CCl)cc1: N, 214.3
- Cc1ccc(C=NOC(=[OH+])CCl)cc1: O, 205.3
- Cc1ccc(C=N[OH+]C(=O)CCl)cc1: O, 181.6

### N#CC=NOC(=O)CC1CC1

- N#CC=NOC(=[OH+])CC1CC1: O, 195.4
- N#CC=[NH+]OC(=O)CC1CC1: N, 192.0
- [NH+]#CC=NOC(=O)CC1CC1: N, 183.8

### N#CCC=NOC(=O)CC(=O)O

- N#CCC=NOC(=[OH+])CC(=O)O: O, 203.3
- N#CCC=NOC(=O)CC(O)=[OH+]: O, 203.1
- N#CCC=[NH+]OC(=O)CC(=O)O: N, 199.8
- [NH+]#CCC=NOC(=O)CC(=O)O: N, 191.3
- N#CCC=NOC(=O)CC(=O)[OH2+]: O, 187.3

### N#CCC=NOC(=O)CC(N)=O

- N#CCC=NOC(=O)CC(N)=[OH+]: O, 214.7
- N#CCC=[NH+]OC(=O)CC(N)=O: N, 201.9
- [NH+]#CCC=NOC(=O)CC(N)=O: N, 189.4

### N#CCC=NOC(=O)Cc1ccncc1

- N#CCC=NOC(=O)Cc1cc[nH+]cc1: N, 229.6
- N#CCC=[NH+]OC(=O)Cc1ccncc1: N, 200.2
- N#CCC=NOC(=[OH+])Cc1ccncc1: O, 199.2
- [NH+]#CCC=NOC(=O)Cc1ccncc1: N, 188.7
- N#CCC=N[OH+]C(=O)Cc1ccncc1: O, 174.8

### N#CCCC(=O)ON=CN

- N#CCCC(=O)O[NH+]=CN: N, 220.8
- N#CCCC(=[OH+])ON=CN: O, 209.2
- [NH+]#CCCC(=O)ON=CN: N, 196.2
- N#CCCC(=O)[OH+]N=CN: O, 179.9

### N#Cc1ccc(C=NOC(=O)CBr)cc1

- N#Cc1ccc(C=[NH+]OC(=O)CBr)cc1: N, 203.9
- N#Cc1ccc(C=NOC(=[OH+])CBr)cc1: O, 198.7
- [NH+]#Cc1ccc(C=NOC(=O)CBr)cc1: N, 193.1
- N#Cc1ccc(C=N[OH+]C(=O)CBr)cc1: O, 174.3